A distorted molecule: computed positions (Å) and forces (kcal/mol/Å, ±0.2); atoms in the order of the SMILES, hydrogens last

CC(=O)NN(Cl)C(=O)O

Energy above the relaxed shape: 10.8 kcal/mol

C1: at (-2.188, -0.576, -0.716); force (-3.5, -2.1, -10.0)
C2: at (-1.027, 0.009, 0.034); force (-16.9, -21.7, -218.3)
O3: at (-0.973, 0.103, 1.140); force (9.8, 20.0, 248.4)
N4: at (0.016, 0.430, -0.768); force (11.1, 4.5, -19.8)
N5: at (1.192, 0.828, -0.207); force (-2.0, -3.2, 0.5)
Cl6: at (1.181, 2.463, 0.345); force (0.5, 1.2, 0.6)
C7: at (1.809, -0.132, 0.613); force (0.1, 2.3, -1.7)
O8: at (1.637, -1.309, 0.461); force (-0.4, -1.0, 0.6)
O9: at (2.663, 0.426, 1.471); force (0.7, -0.4, 1.0)
H10: at (-2.197, -0.292, -1.766); force (-1.2, -0.9, 0.0)
H11: at (-2.125, -1.661, -0.645); force (0.1, 0.3, -0.2)
H12: at (-3.109, -0.253, -0.239); force (0.3, 0.2, 0.0)
H13: at (0.036, 0.266, -1.757); force (1.4, 0.4, -0.8)
H14: at (3.080, -0.310, 1.935); force (-0.1, 0.4, -0.3)